**Reaction enthalpies from bond strengths (calculated, isolated molecules, 298.15 K, bond dissociation enthalpies in kcal/mol, ±0.6 kcal/mol)**

CP(C)C(CC=O)CS(C)(=O)=O + Cl -> CP(C)C(Cl)CS(C)(=O)=O + CC=O; broken C-C in CP(C)C(CC=O)CS(C)(=O)=O 75.4, Cl-H in Cl 103.0; formed C-Cl in CP(C)C(Cl)CS(C)(=O)=O 77.0, C-H in CC=O 95.3; ΔH 178.4 - 172.3 = 6.1 kcal/mol